## Computed bonds broken and formed (isolated molecules, 298.15 K, bond dissociation enthalpies in kJ/mol, ±3 kJ/mol)

CC(=O)Oc1cccc2ccc(C3CC3)cc12 + CCl → C + CC(=O)Oc1ccc(Cl)c2ccc(C3CC3)cc12: ΔH -21 kJ/mol
  broken: H-C in CC(=O)Oc1cccc2ccc(C3CC3)cc12 475, C-Cl in CCl 350
  formed: H-C in C 438, C-Cl in CC(=O)Oc1ccc(Cl)c2ccc(C3CC3)cc12 408